Calculated positions (Å), relaxed molecules. Atoms in the order of the SMILES, hydrogens last

atom x y z
C1 3.694 -0.732 -0.982
C2 2.434 -0.410 -0.661
C3 1.519 0.164 -1.624
C4 0.220 0.484 -1.424
C5 -0.468 1.153 -2.549
O6 -1.607 1.559 -2.522
C7 -0.529 0.221 -0.180
C8 -1.268 1.240 0.429
C9 -1.964 0.999 1.603
C10 -1.944 -0.275 2.173
C11 -2.662 -0.528 3.389
N12 -3.236 -0.734 4.373
C13 -1.228 -1.306 1.563
C14 -0.530 -1.053 0.392
H15 4.068 -0.585 -1.987
H16 4.372 -1.148 -0.254
H17 2.079 -0.564 0.349
H18 1.937 0.388 -2.603
H19 0.155 1.268 -3.454
H20 -1.295 2.221 -0.019
H21 -2.526 1.789 2.078
H22 -1.230 -2.292 2.002
H23 0.010 -1.855 -0.092

SMILES: C=C/C=C(/C=O)c1ccc(C#N)cc1

atom x y z
C1 0.540 2.917 -3.033
C2 -0.090 2.023 -2.527
C3 -0.824 0.922 -1.908
C4 0.112 -0.202 -1.478
C5 -0.639 -1.332 -0.820
O6 -1.834 -1.354 -0.668
N7 0.177 -2.425 -0.464
C8 0.668 -2.480 0.712
C9 0.474 -1.489 1.729
C10 0.308 -0.641 2.573
C11 0.086 0.379 3.589
H12 1.087 3.709 -3.481
H13 -1.378 1.286 -1.044
H14 -1.566 0.533 -2.605
H15 0.860 0.162 -0.770
H16 0.665 -0.602 -2.329
H17 1.282 -3.337 0.965
H18 -0.807 0.143 4.166
H19 0.933 0.435 4.270
H20 -0.054 1.353 3.126

SMILES: C#CCCC(=O)/N=C\C#CC

atom x y z
N1 -2.844 -3.071 1.231
C2 -2.089 -2.255 0.906
C3 -1.154 -1.246 0.499
C4 0.196 -1.569 0.354
C5 1.096 -0.592 -0.043
C6 0.652 0.704 -0.290
C7 1.623 1.748 -0.764
F8 1.242 2.979 -0.335
F9 2.861 1.507 -0.264
C10 -0.694 1.026 -0.145
C11 -1.600 0.053 0.252
H12 0.530 -2.576 0.554
H13 2.143 -0.832 -0.149
H14 1.710 1.792 -1.849
H15 -1.029 2.035 -0.328
H16 -2.645 0.293 0.373

SMILES: N#Cc1ccc(C(F)F)cc1